**Conformers of c1cc(O[C@@H]2CNC[C@H]3NCNC[C@H]32)cs1 (calculated, gas phase, atoms numbered as in the SMILES, hydrogens last, from a machine-learned potential, ±0.004 eV)**

conformer  shape                                                                                                                           energy above the lowest (eV)
1          C2-C3-O4-C5 -179°; C3-O4-C5-C6 -82°                                                                                             0.000
2          C2-C3-O4-C5 -36°; C3-O4-C5-C6 -116°                                                                                             0.098
3          C2-C3-O4-C5 91°; C3-O4-C5-C6 63°; O4 on C5 axial; N10 on C9 equatorial; C13 on C14 axial; C8 on C9 axial; C5 on C14 equatorial  0.141
4          C2-C3-O4-C5 -179°; C3-O4-C5-C6 -79°                                                                                             0.145